Computed forces (±0.9 kJ/mol/Å), one bond to hydrogen stretched or pressed. Atoms in the order of the SMILES, hydrogens last

| molecule | bond | relaxed length (Å) | length (Å) | force on H, away from its neighbour (kJ/mol/Å) | energy above the relaxed shape (kJ/mol) |
| --- | --- | --- | --- | --- | --- |
| CC(=O)N/C=C/[C@@H](O)B(O)O | C1–H14 | 1.090 | 0.959 | 615.1 | 35.3 |